Reaction energies (calculated, gas phase, 298.15 K, ±0.8 kcal/mol):

reaction: type | heat of reaction (kcal/mol) | ΔG (kcal/mol)
COC(=O)c1ccc(C)cc1 + O = CO + Cc1ccc(C(=O)O)cc1: hydrolysis of the C(=O)-O bond | 4.8 | 3.7
COC(=O)c1ccc(C)cc1 + ClCl = COC(=O)c1ccc(C)c(Cl)c1 + Cl: chlorination of the aromatic ring | -29.8 | -28.6
COC(=O)c1ccc(C)cc1 + ClCl = COC(=O)c1ccc(C)cc1Cl + Cl: chlorination of the aromatic ring | -24.2 | -23.6
COC(=O)c1ccc(C)cc1 + ClCl = COC(=O)c1ccc(CCl)cc1 + Cl: chlorination of a saturated carbon | -26.6 | -25.6
COC(=O)c1ccc(C)cc1 + C = COC=O + Cc1ccc(C)cc1: exchange of groups with methane | 10.5 | 8.1
COC(=O)c1ccc(C)cc1 + ClCl = Cc1ccc(C(=O)OCCl)cc1 + Cl: chlorination of a saturated carbon | -27.0 | -26.5
COC(=O)c1ccc(C)cc1 + O[N+](=O)[O-] = COC(=O)c1ccc(C)c([N+](=O)[O-])c1 + O: nitration of the aromatic ring with nitric acid | -27.9 | -25.6
COC(=O)c1ccc(C)cc1 + O[N+](=O)[O-] = COC(=O)c1ccc(C)cc1[N+](=O)[O-] + O: nitration of the aromatic ring with nitric acid | -23.9 | -22.4
COC(=O)c1ccc(CC#N)cc1 + O[N+](=O)[O-] = COC(=O)c1ccc(CC#N)c([N+](=O)[O-])c1 + O: nitration of the aromatic ring with nitric acid | -26.6 | -24.8
COC(=O)c1ccc(CC#N)cc1 + ClCl = COC(=O)c1ccc(CC#N)c(Cl)c1 + Cl: chlorination of the aromatic ring | -29.3 | -28.6
COC(=O)c1ccc(CC#N)cc1 + O = COC(=O)c1ccc(CC(N)=O)cc1: addition of water to the C≡N bond | -18.6 | -7.5
COC(=O)c1ccc(CC#N)cc1 + ClCl = COC(=O)c1ccc(C(Cl)C#N)cc1 + Cl: chlorination of a saturated carbon | -22.6 | -22.0
COC(=O)c1ccc(CC#N)cc1 + C = COC=O + Cc1ccc(CC#N)cc1: exchange of groups with methane | 10.2 | 7.2
COC(=O)c1ccc(CC#N)cc1 + C = C#N + CCc1ccc(C(=O)OC)cc1: exchange of groups with methane | 8.0 | 7.5
COC(=O)c1ccc(CC#N)cc1 + ClCl = COC(=O)c1ccc(CC#N)cc1Cl + Cl: chlorination of the aromatic ring | -23.4 | -22.7
COC(=O)c1ccc(CC#N)cc1 + O = CO + N#CCc1ccc(C(=O)O)cc1: hydrolysis of the C(=O)-O bond | 5.1 | 3.9
COC(=O)c1ccc(CN)cc1 + O = CO + NCc1ccc(C(=O)O)cc1: hydrolysis of the C(=O)-O bond | 4.8 | 3.6
COC(=O)c1ccc(CN)cc1 + ClCl = NCc1ccc(C(=O)OCCl)cc1 + Cl: chlorination of a saturated carbon | -27.0 | -26.5
COC(=O)c1ccc(CN)cc1 + ClCl = COC(=O)c1ccc(C(N)Cl)cc1 + Cl: chlorination of a saturated carbon | -33.7 | -32.6
COC(=O)c1ccc(CN)cc1 + ClCl = COC(=O)c1ccc(CN)c(Cl)c1 + Cl: chlorination of the aromatic ring | -29.7 | -28.8
COC(=O)c1ccc(CN)cc1 + C = COC=O + Cc1ccc(CN)cc1: exchange of groups with methane | 10.3 | 7.3
COC(=O)c1ccc(CN)cc1 + O[N+](=O)[O-] = COC(=O)c1ccc(CN)c([N+](=O)[O-])c1 + O: nitration of the aromatic ring with nitric acid | -28.1 | -26.0
COC(=O)c1ccc(CN)cc1 + O[N+](=O)[O-] = COC(=O)c1ccc(CN)cc1[N+](=O)[O-] + O: nitration of the aromatic ring with nitric acid | -24.2 | -22.7
COC(=O)c1ccc(CN)cc1 + C = CN + COC(=O)c1ccc(C)cc1: exchange of groups with methane | 3.8 | 1.4
COC(=O)c1ccc(Cc2ccccc2)cc1 + ClCl = COC(=O)c1ccc(Cc2ccccc2)c(Cl)c1 + Cl: chlorination of the aromatic ring | -29.7 | -29.0
COC(=O)c1ccc(Cc2ccccc2)cc1 + C = COC(=O)c1ccc(C)cc1 + Cc1ccccc1: exchange of groups with methane | 2.5 | -1.5
COC(=O)c1ccc(Cc2ccccc2)cc1 + O = CO + O=C(O)c1ccc(Cc2ccccc2)cc1: hydrolysis of the C(=O)-O bond | 4.9 | 3.6
COC(=O)c1ccc(Cc2ccccc2)cc1 + ClCl = COC(=O)c1ccc(Cc2cccc(Cl)c2)cc1 + Cl: chlorination of the aromatic ring | -29.5 | -28.7
COC(=O)c1ccc(Cc2ccccc2)cc1 + ClCl = O=C(OCCl)c1ccc(Cc2ccccc2)cc1 + Cl: chlorination of a saturated carbon | -28.2 | -27.3
COC(=O)c1ccc(Cc2ccccc2)cc1 + O[N+](=O)[O-] = COC(=O)c1ccc(Cc2ccccc2)c([N+](=O)[O-])c1 + O: nitration of the aromatic ring with nitric acid | -27.7 | -25.7
COC(=O)c1ccc(Cc2ccccc2)cc1 + C = COC=O + Cc1ccc(Cc2ccccc2)cc1: exchange of groups with methane | 10.4 | 7.3
COC(=O)c1ccc(Cc2ccccc2)cc1 + ClCl = COC(=O)c1ccc(C(Cl)c2ccccc2)cc1 + Cl: chlorination of a saturated carbon | -27.6 | -26.9
COC(=O)c1ccc(F)cc1 + O[N+](=O)[O-] = COC(=O)c1ccc(F)c([N+](=O)[O-])c1 + O: nitration of the aromatic ring with nitric acid | -22.3 | -20.9
COC(=O)c1ccc(F)cc1 + O = CO + O=C(O)c1ccc(F)cc1: hydrolysis of the C(=O)-O bond | 5.0 | 3.8
COC(=O)c1ccc(F)cc1 + C = COC=O + Cc1ccc(F)cc1: exchange of groups with methane | 10.3 | 7.5
COC(=O)c1ccc(F)cc1 + ClCl = COC(=O)c1ccc(F)c(Cl)c1 + Cl: chlorination of the aromatic ring | -26.2 | -25.6
COC(=O)c1ccc(F)cc1 + O[N+](=O)[O-] = COC(=O)c1ccc(F)cc1[N+](=O)[O-] + O: nitration of the aromatic ring with nitric acid | -21.9 | -20.4
COC(=O)c1ccc(F)cc1 + ClCl = O=C(OCCl)c1ccc(F)cc1 + Cl: chlorination of a saturated carbon | -26.7 | -26.3
COC(=O)c1ccc(F)cc1 + ClCl = COC(=O)c1ccc(F)cc1Cl + Cl: chlorination of the aromatic ring | -23.2 | -22.6
COC(=O)c1ccc(N(C)C)cc1 + O[N+](=O)[O-] = COC(=O)c1ccc(N(C)C)c([N+](=O)[O-])c1 + O: nitration of the aromatic ring with nitric acid | -22.4 | -20.6
COC(=O)c1ccc(N(C)C)cc1 + ClCl = CN(C)c1ccc(C(=O)OCCl)cc1 + Cl: chlorination of a saturated carbon | -28.8 | -27.9
COC(=O)c1ccc(N(C)C)cc1 + O = CN(C)c1ccc(C(=O)O)cc1 + CO: hydrolysis of the C(=O)-O bond | 4.6 | 3.3
COC(=O)c1ccc(N(C)C)cc1 + O[N+](=O)[O-] = COC(=O)c1ccc(N(C)C)cc1[N+](=O)[O-] + O: nitration of the aromatic ring with nitric acid | -24.4 | -23.0
COC(=O)c1ccc(N(C)C)cc1 + ClCl = COC(=O)c1ccc(N(C)CCl)cc1 + Cl: chlorination of a saturated carbon | -32.5 | -31.7
COC(=O)c1ccc(N(C)C)cc1 + ClCl = COC(=O)c1ccc(N(C)C)cc1Cl + Cl: chlorination of the aromatic ring | -24.6 | -23.9
COC(=O)c1ccc(N(C)C)cc1 + ClCl = COC(=O)c1ccc(N(C)C)c(Cl)c1 + Cl: chlorination of the aromatic ring | -26.3 | -25.0
COC(=O)c1ccc(N(C)C)cc1 + C = COC=O + Cc1ccc(N(C)C)cc1: exchange of groups with methane | 12.3 | 9.5